Bonds broken and formed (computed, gas phase, 298.15 K, bond dissociation enthalpies in kcal/mol, ±0.5 kcal/mol):

N#CC1C=C1C(F)(F)F + O (water) -> N#CO + FC(F)(F)C1=CC1; broken C-C in N#CC1C=C1C(F)(F)F 120.1, O-H in O (water) 118.6; formed C-O in N#CO 117.6, C-H in FC(F)(F)C1=CC1 101.6; ΔH 238.7 - 219.2 = 19.5 kcal/mol

C#CCCC(=S)c1ccc(N)cc1 + C (methane) -> CN (methylamine) + C#CCCC(=S)c1ccccc1; broken N-C in C#CCCC(=S)c1ccc(N)cc1 106.7, C-H in C (methane) 104.7; formed N-C in CN (methylamine) 84.2, C-H in C#CCCC(=S)c1ccccc1 113.0; ΔH 211.4 - 197.2 = 14.2 kcal/mol

N#CCCBr + OO (hydrogen peroxide) -> O (water) + N#CCC(O)Br; broken H-C in N#CCCBr 99.8, O-O in OO (hydrogen peroxide) 50.1; formed H-O in O (water) 118.6, C-O in N#CCC(O)Br 96.5; ΔH 149.9 - 215.1 = -65.2 kcal/mol

C=Cc1csc(C(C)=O)n1 + O (water) -> C=C(O)c1csc(C(C)=O)n1 + [H][H] (hydrogen); broken C-H in C=Cc1csc(C(C)=O)n1 110.5, O-H in O (water) 118.6; formed C-O in C=C(O)c1csc(C(C)=O)n1 111.1, H-H in [H][H] (hydrogen) 104.1; ΔH 229.1 - 215.2 = 13.9 kcal/mol

OCCC1CCC1C1CO1 + C (methane) -> CC1CO1 (methyloxirane) + OCCC1CCC1 ((2-hydroxyethyl)cyclobutane); broken C-C in OCCC1CCC1C1CO1 101.3, C-H in C (methane) 104.7; formed C-C in CC1CO1 (methyloxirane) 96.7, C-H in OCCC1CCC1 ((2-hydroxyethyl)cyclobutane) 100.8; ΔH 206.0 - 197.5 = 8.5 kcal/mol